## Enthalpies of isomers (calculated, gas phase, 298.15 K)

### C14H20F2N4O2 (±4 kJ/mol)

isomer	relative enthalpy (kJ/mol)
COC(=O)C(F)(F)c1nc(C(C)C)n(/C=C/[C@H]2CCCN2)n1	0.0
CC(C)[C@]1(C(F)F)[C@@H](CN)CC[C@H]1C(=O)Oc1cncnn1	23.4

### C4H7OP (±0.7 kJ/mol)

isomer	relative enthalpy (kJ/mol)
CC(=O)/C=C\P	0.0
CC(=O)/C=C/P	2.8

### C9H16O3 (±0.9 kJ/mol)

isomer	relative enthalpy (kJ/mol)
CC(C)(C)[C@H]1C[C@@H](CO)OC1=O	0.0
CC(C)(C)[C@H]1C[C@H](CO)OC1=O	3.6

### C7H9NO3S (±0.9 kJ/mol)

isomer	relative enthalpy (kJ/mol)
C[S@](=O)C[C@H](N=O)c1ccco1	0.0
C[S@](=O)C[C@@H](N=O)c1ccco1	2.9

### C9H16N4O7S3 (±1.4 kJ/mol)

isomer	relative enthalpy (kJ/mol)
CS(=O)(=O)[C@H]1OC[C@H](OCS(N)(=O)=O)C[C@@H]1OCc1nnsn1	0.0
CS(=O)(=O)[C@H]1OC[C@@H](OCS(N)(=O)=O)C[C@@H]1OCc1nnsn1	3.0
CS(=O)(=O)[C@H]1OC[C@H](OCS(N)(=O)=O)C[C@H]1OCc1nnsn1	8.7
CS(=O)(=O)[C@H]1OC[C@@H](OCS(N)(=O)=O)C[C@H]1OCc1nnsn1	9.6

### C9H11NO2 (±0.9 kJ/mol)

isomer	relative enthalpy (kJ/mol)
C#CCCC(=O)O/N=C/C(=C)C	0.0
C#CCCC(=O)O/N=C\C(=C)C	19.0

### C11H12BrFO (±3 kJ/mol)

isomer	relative enthalpy (kJ/mol)
CC(=O)C[C@H](Br)Cc1ccc(F)cc1	0.0
CC(=O)[C@H](Br)CCc1ccc(F)cc1	7.6

### C10H11F3 (±1 kJ/mol)

isomer	relative enthalpy (kJ/mol)
C=C(C)/C=C/C=C/C=C/C(F)(F)F	0.0
C=C(C)/C=C/C=C\C=C\C(F)(F)F	6.1
C=C(C)/C=C/C=C/C=C\C(F)(F)F	11.0
C=C(C)/C=C/C=C\C=C/C(F)(F)F	16.4